## Isomers (computed, isolated molecules, 298.15 K)

### C5H12FNO2 (±0.4 kcal/mol)

isomer: ΔH relative to the lowest isomer listed (kcal/mol)
COC(N)(CCF)OC: 0.0
CN(C)COCOCF: 10.5

### C9H8FNO (±0.2 kcal/mol)

O=C(/C=C/F)Cc1ccncc1: 0.0
O=C(/C=C\F)Cc1ccncc1: 1.0

### C18H26 (±0.3 kcal/mol)

C=C[C@H](C[C@H](C=C)C(C)(C)C)c1ccc(C)cc1: 0.0
C=C[C@@H](C[C@H](C=C)C(C)(C)C)c1ccc(C)cc1: 0.9

### C17H24N2OS (±0.3 kcal/mol)

C=C[C@@]1(Oc2ccsc2C(C)(C)C)CCCN[C@H](C#N)C1: 0.0
C=C[C@@]1(Oc2ccsc2C(C)(C)C)CCCN[C@@H](C#N)C1: 0.8

### C14H21F3N4O2S (±0.3 kcal/mol)

FC(F)(F)O[C@@H]1C[C@@H](CCCc2cn[nH]n2)OCS[C@H]2CCN[C@@H]21: 0.0
FC(F)(F)O[C@@H]1C[C@H](CCCc2cn[nH]n2)OCS[C@@H]2CCN[C@@H]12: 2.5
FC(F)(F)O[C@@H]1C[C@H](CCCc2cn[nH]n2)OCS[C@H]2CCN[C@@H]21: 3.6
FC(F)(F)O[C@@H]1C[C@@H](CCCc2cn[nH]n2)OCS[C@H]2CCN[C@H]21: 6.9

### C5H9NO2Si (±0.19 kcal/mol)

O=C1N[C@@H]([C@H]2CO2)[C@@H]1[SiH3]: 0.0
O=C1N[C@@H]([C@@H]2CO2)[C@@H]1[SiH3]: 0.0
O=C1N[C@@H]([C@@H]2CO2)[C@H]1[SiH3]: 0.4
O=C1N[C@@H]([C@H]2CO2)[C@H]1[SiH3]: 0.8